Calculated positions (nm), relaxed molecules. Atoms in the order of the SMILES, hydrogens last

CC(=O)[C@H]1C(=O)NC(=O)[C@H]1S:

atom	x (nm)	y (nm)	z (nm)
C1	0.0681	0.0764	-0.2332
C2	0.0270	-0.0107	-0.1188
O3	-0.0145	-0.1237	-0.1314
C4	0.0334	0.0531	0.0202
C5	-0.1095	0.1004	0.0462
O6	-0.1637	0.1969	-0.0011
N7	-0.1673	0.0070	0.1293
C8	-0.0807	-0.0920	0.1752
O9	-0.1130	-0.1879	0.2392
C10	0.0592	-0.0471	0.1334
S11	0.1802	-0.1777	0.1104
H12	0.1745	0.0988	-0.2246
H13	0.0478	0.0268	-0.3274
H14	0.0142	0.1712	-0.2271
H15	0.1012	0.1381	0.0203
H16	-0.2656	0.0074	0.1516
H17	0.0975	0.0090	0.2190
H18	0.1111	-0.2459	0.0186

Angles: C1–C2–O3 124°, C1–C2–C4 116°, O3–C2–C4 120°, C2–C4–C5 104°, C2–C4–C10 114°, C5–C4–C10 104°, C4–C5–O6 127°, C4–C5–N7 107°, O6–C5–N7 126°, C5–N7–C8 115°, N7–C8–O9 125°, N7–C8–C10 106°, O9–C8–C10 129°, C4–C10–C8 104°, C4–C10–S11 120°, C8–C10–S11 116°

C#C/C=C/C(=C)C(F)(F)F:

atom	x (nm)	y (nm)	z (nm)
C1	0.0073	0.0487	-0.3826
C2	0.0103	0.0143	-0.2668
C3	0.0145	-0.0289	-0.1315
C4	-0.0125	0.0542	-0.0292
C5	-0.0112	0.0202	0.1124
C6	-0.0398	0.1109	0.2067
C7	0.0232	-0.1204	0.1533
F8	-0.0621	-0.2092	0.1004
F9	0.0205	-0.1373	0.2855
F10	0.1460	-0.1549	0.1117
H11	0.0047	0.0795	-0.4841
H12	0.0403	-0.1325	-0.1143
H13	-0.0381	0.1571	-0.0514
H14	-0.0645	0.2121	0.1783
H15	-0.0387	0.0860	0.3116

Angles: C1–C2–C3 179°, C2–C3–C4 122°, C3–C4–C5 126°, C4–C5–C6 122°, C4–C5–C7 119°, C6–C5–C7 119°, C5–C7–F8 111°, C5–C7–F9 113°, C5–C7–F10 111°, F8–C7–F9 107°, F8–C7–F10 107°, F9–C7–F10 107°